**Dissociation curves, computed (gas phase, molecules kept rigid in the shapes that they have in contact, zero with the same shapes far apart, machine-learned potential, ±0.004 eV)**

FC[C@@H]1CCO1 and c1ccsc1 (thiophene), C···S

distance (Å): interaction energy (eV)
3.47: -0.092
3.67: -0.155
3.87: -0.170
4.07: -0.161
4.27: -0.143
4.57: -0.112
4.87: -0.085
5.37: -0.052
5.87: -0.033
6.87: -0.014
7.87: -0.007
9.87: -0.002

Cc1ccccc1 (toluene) and [SiH4], C···Si

3.20: -0.056
3.40: -0.108
3.60: -0.119
3.80: -0.112
4.00: -0.098
4.30: -0.075
4.60: -0.055
5.10: -0.032
5.60: -0.018
6.60: -0.008
7.60: -0.003
9.60: -0.001

CCC(=O)S and c1ccncc1 (pyridine), S···N

2.98: -0.130
3.18: -0.275
3.38: -0.308
3.58: -0.288
3.78: -0.249
4.08: -0.186
4.38: -0.134
4.88: -0.076
5.38: -0.043
6.38: -0.015
7.38: -0.005
9.38: 0.000